## Conformers, computed (gas phase, atoms numbered as in the SMILES, hydrogens last, machine-learned potential, ±0.004 eV)

### C#Cc1[nH]ccc1NS(=O)(=O)[C@H]1[C@H](OC)CN[C@H]1C#N

conformer	shape	ΔE (eV)
1	C6-C7-N8-S9 -55°; C7-N8-S9-O10 50°; N8-S9-C12-C13 166°; C12-C13-O14-C15 79°	0.000
2	C6-C7-N8-S9 51°; C7-N8-S9-O10 -171°; N8-S9-C12-C13 -54°; C12-C13-O14-C15 79°	0.050
3	C6-C7-N8-S9 48°; C7-N8-S9-O10 -38°; N8-S9-C12-C13 -50°; C12-C13-O14-C15 78°	0.074
4	C6-C7-N8-S9 48°; C7-N8-S9-O10 -36°; N8-S9-C12-C13 -51°; C12-C13-O14-C15 163°	0.117
5	C6-C7-N8-S9 45°; C7-N8-S9-O10 -55°; N8-S9-C12-C13 75°; C12-C13-O14-C15 168°	0.165

### C#Cc1[nH]ccc1NS(=O)(=O)[C@H]1[C@@H](C#N)NC[C@H]1OC

conformer	shape	ΔE (eV)
1	C6-C7-N8-S9 30°; C7-N8-S9-O10 -169°; N8-S9-C12-C13 -75°; C17-C18-O19-C20 -158°	0.000
2	C6-C7-N8-S9 -46°; C7-N8-S9-O10 50°; N8-S9-C12-C13 -179°; C17-C18-O19-C20 -69°; hydrogen bond N8-H···O19 2.15 Å	0.034
3	C6-C7-N8-S9 -52°; C7-N8-S9-O10 -84°; N8-S9-C12-C13 -60°; C17-C18-O19-C20 -79°; hydrogen bond N8-H···O19 2.02 Å	0.066
4	C6-C7-N8-S9 -46°; C7-N8-S9-O10 -176°; N8-S9-C12-C13 -172°; C17-C18-O19-C20 -69°	0.120
5	C6-C7-N8-S9 -52°; C7-N8-S9-O10 46°; N8-S9-C12-C13 -61°; C17-C18-O19-C20 -80°; hydrogen bond N8-H···O19 2.04 Å	0.145

### C#Cc1[nH]ccc1S

conformer	shape	ΔE (eV)
1	C6-C7-S8-H13 -180°	0.000
2	C6-C7-S8-H13 0°	0.045

13
C#Cc1[nH]ccc1S conformer 1, 0.000 eV
C 1.6391 -2.3625 -0.6295
C 1.0391 -1.3578 -0.3257
C 0.3124 -0.1979 0.0139
N 0.8409 0.8215 0.7761
C -0.0887 1.8011 0.9409
C -1.2366 1.4248 0.2830
C -0.9862 0.1592 -0.3053
S -2.1326 -0.7568 -1.2554
H 2.1716 -3.2428 -0.8917
H 1.7731 0.8240 1.1440
H 0.1304 2.6865 1.5093
H -2.1512 1.9880 0.2285
H -1.3109 -1.7874 -1.4879

13
C#Cc1[nH]ccc1S conformer 2, 0.045 eV
C -1.7991 0.2564 2.5466
C -1.0995 0.0611 1.5807
C -0.2834 -0.1468 0.4483
N 0.1819 -1.3918 0.0855
C 0.9394 -1.2910 -1.0399
C 0.9713 0.0302 -1.4218
C 0.1983 0.7574 -0.4818
S -0.1395 2.4750 -0.4283
H -2.4114 0.4329 3.3954
H -0.0124 -2.2333 0.5940
H 1.3967 -2.1565 -1.4836
H 1.4872 0.4316 -2.2761
H 0.5706 2.7749 -1.5193

### C#Cc1[nH]cnc1B(O)O[Si@](C)(CF)CSC

conformer	shape	ΔE (eV)
1	N6-C7-B8-O9 -2°; C7-B8-O9-H21 1°; C7-B8-O10-Si11 165°; B8-O10-Si11-C12 175°; O10-Si11-C13-F14 176°	0.000
2	N6-C7-B8-O9 -1°; C7-B8-O9-H21 0°; C7-B8-O10-Si11 168°; B8-O10-Si11-C12 131°; O10-Si11-C13-F14 179°	0.028
3	N6-C7-B8-O9 3°; C7-B8-O9-H21 0°; C7-B8-O10-Si11 -133°; B8-O10-Si11-C12 -66°; O10-Si11-C13-F14 -71°	0.056
4	N6-C7-B8-O9 -1°; C7-B8-O9-H21 0°; C7-B8-O10-Si11 178°; B8-O10-Si11-C12 116°; O10-Si11-C13-F14 177°	0.087
5	N6-C7-B8-O9 -176°; C7-B8-O9-H21 -1°; C7-B8-O10-Si11 22°; B8-O10-Si11-C12 -88°; O10-Si11-C13-F14 73°	0.107

### C#Cc1[nH]nc(C(=O)OC)c1S

conformer	shape	ΔE (eV)
1	N5-C6-C7-O8 -179°; C6-C7-O9-C10 -180°; C6-C11-S12-H18 -1°	0.000
2	N5-C6-C7-O8 -180°; C6-C7-O9-C10 -180°; C6-C11-S12-H18 180°	0.043
3	N5-C6-C7-O8 0°; C6-C7-O9-C10 -180°; C6-C11-S12-H18 -180°	0.086
4	N5-C6-C7-O8 155°; C6-C7-O9-C10 -14°; C6-C11-S12-H18 15°	0.328

18
C#Cc1[nH]nc(C(=O)OC)c1S conformer 1, 0.000 eV
C 1.7930 -1.3695 4.1013
C 1.4773 -0.9330 3.0215
C 1.0808 -0.4353 1.7606
N 1.8644 0.3803 0.9983
N 1.3060 0.7349 -0.1479
C 0.1123 0.1311 -0.1425
C -0.8325 0.2799 -1.2591
O -1.9280 -0.2401 -1.2773
O -0.3602 1.0434 -2.2409
C -1.2621 1.2139 -3.3408
C -0.0873 -0.6239 1.0392
S -1.4309 -1.5994 1.5657
H 2.0691 -1.7546 5.0516
H 2.7818 0.7173 1.2297
H -1.4969 0.2525 -3.7892
H -2.1812 1.6858 -3.0042
H -0.7381 1.8497 -4.0441
H -2.1674 -1.3330 0.4783

18
C#Cc1[nH]nc(C(=O)OC)c1S conformer 2, 0.043 eV
C 3.1168 -2.7300 1.8527
C 2.2950 -1.9121 1.5165
C 1.3306 -0.9722 1.0942
N 0.8954 0.0600 1.8743
N -0.0129 0.8240 1.2854
C -0.1797 0.2751 0.0791
C -1.1114 0.8055 -0.9252
O -1.2480 0.2884 -2.0095
O -1.7695 1.8896 -0.5166
C -2.6842 2.4154 -1.4854
C 0.6409 -0.8614 -0.1021
S 0.7462 -1.8763 -1.5128
H 3.8405 -3.4468 2.1530
H 1.1957 0.2730 2.8087
H -3.4399 1.6741 -1.7307
H -2.1536 2.6965 -2.3911
H -3.1326 3.2827 -1.0162
H 1.6706 -2.6856 -0.9744

18
C#Cc1[nH]nc(C(=O)OC)c1S conformer 3, 0.086 eV
C 1.1560 -4.1755 0.6093
C 0.5822 -3.1575 0.3059
C -0.0654 -1.9502 -0.0346
N -1.2712 -1.8977 -0.6690
N -1.6981 -0.6655 -0.8936
C -0.7436 0.1223 -0.3913
C -0.8983 1.5872 -0.4736
O -1.8271 2.1696 -0.9641
O 0.1641 2.1917 0.0861
C 0.1132 3.6222 0.0598
C 0.3166 -0.6330 0.1663
S 1.7752 -0.0651 0.9362
H 1.6526 -5.0771 0.8712
H -1.8296 -2.6790 -0.9632
H -0.7540 3.9764 0.6104
H 0.0550 3.9768 -0.9655
H 1.0309 3.9528 0.5314
H 2.2415 -1.2984 1.1783

18
C#Cc1[nH]nc(C(=O)OC)c1S conformer 4, 0.328 eV
C -0.1582 3.0236 3.1175
C -0.1855 2.2263 2.2124
C -0.1980 1.2938 1.1516
N -1.3382 0.6984 0.7012
N -1.1334 -0.1433 -0.3009
C 0.1868 -0.1080 -0.5163
C 0.8514 -0.8471 -1.6144
O 1.9144 -0.4664 -2.0465
O 0.2912 -1.9323 -2.1540
C -0.8105 -2.6219 -1.5499
C 0.8307 0.7951 0.3694
S 2.5076 1.2284 0.5486
H -0.1289 3.7295 3.9104
H -2.2703 0.8528 1.0420
H -0.6709 -2.7145 -0.4765
H -1.7441 -2.1096 -1.7534
H -0.8053 -3.6038 -2.0102
H 2.8616 0.6993 -0.6310

### C#Cc1[nH]nc(NOC)c1N

conformer	shape	ΔE (eV)
1	N5-C6-N7-O8 -128°; C6-N7-O8-C9 -140°; C6-C10-N11-H18 -44°	0.000
2	N5-C6-N7-O8 -98°; C6-N7-O8-C9 -128°; C6-C10-N11-H18 32°	0.022
3	N5-C6-N7-O8 -95°; C6-N7-O8-C9 -121°; C6-C10-N11-H18 32°	0.022
4	N5-C6-N7-O8 -34°; C6-N7-O8-C9 102°; C6-C10-N11-H18 -168°	0.107

19
C#Cc1[nH]nc(NOC)c1N conformer 1, 0.000 eV
C -3.1913 -2.5198 -1.2662
C -2.5704 -1.6164 -0.7584
C -1.8109 -0.5757 -0.1809
N -2.3582 0.5378 0.3925
N -1.4339 1.3974 0.8365
C -0.2752 0.8021 0.5853
N 0.9341 1.3607 1.0254
O 1.8286 1.4373 -0.0990
C 3.1242 1.0889 0.3628
C -0.4395 -0.4381 -0.0636
N 0.5634 -1.3366 -0.4215
H -3.7439 -3.3125 -1.7061
H -3.3311 0.7616 0.4733
H 0.7520 2.3220 1.2992
H 3.4816 1.8041 1.1044
H 3.1223 0.0898 0.7985
H 3.7674 1.1219 -0.5134
H 1.3533 -0.8626 -0.8323
H 0.2273 -2.0620 -1.0367

19
C#Cc1[nH]nc(NOC)c1N conformer 2, 0.022 eV
C -3.9961 -0.1630 -1.4298
C -3.0122 -0.2406 -0.7330
C -1.8402 -0.3285 0.0485
N -1.8394 -0.5572 1.3986
N -0.6138 -0.6122 1.9173
C 0.1994 -0.4256 0.8809
N 1.5983 -0.4715 1.0024
O 2.0912 0.8827 1.1082
C 3.1134 1.0618 0.1463
C -0.5107 -0.2436 -0.3225
N 0.0288 0.0179 -1.5766
H -4.8644 -0.0895 -2.0364
H -2.6395 -0.6847 1.9884
H 1.8157 -0.8800 1.9057
H 3.4881 2.0703 0.3033
H 2.7196 0.9743 -0.8672
H 3.9197 0.3418 0.2895
H 0.9318 -0.4180 -1.6916
H -0.5896 -0.2344 -2.3320

19
C#Cc1[nH]nc(NOC)c1N conformer 3, 0.022 eV
C 1.5028 -3.5145 -1.7820
C 1.0250 -2.4188 -1.6068
C 0.4541 -1.1510 -1.3644
N 0.2530 -0.2075 -2.3361
N -0.3212 0.9019 -1.8754
C -0.5050 0.6726 -0.5774
N -1.1400 1.5956 0.2727
O -0.1300 2.4108 0.9086
C -0.2392 2.2492 2.3109
C -0.0412 -0.6021 -0.1957
N -0.0439 -1.1428 1.0855
H 1.9283 -4.4738 -1.9424
H 0.4858 -0.2855 -3.3079
H -1.6419 2.2577 -0.3092
H 0.4858 2.9365 2.7402
H -1.2407 2.5036 2.6580
H 0.0086 1.2296 2.6091
H -0.8289 -0.8110 1.6266
H -0.0115 -2.1507 1.0856

19
C#Cc1[nH]nc(NOC)c1N conformer 4, 0.107 eV
C 3.8263 -0.7612 -1.9118
C 2.7136 -0.6605 -1.4532
C 1.4232 -0.5097 -0.8980
N 0.4121 -1.4039 -1.0732
N -0.7276 -1.0364 -0.4599
C -0.4339 0.1239 0.1062
N -1.3280 0.8334 0.9226
O -2.6694 0.6622 0.4930
C -3.2945 -0.2756 1.3549
C 0.9038 0.5089 -0.1196
N 1.4913 1.7114 0.3091
H 4.8025 -0.8594 -2.3174
H 0.4255 -2.2305 -1.6388
H -1.1426 1.8257 0.8242
H -3.2772 0.0778 2.3856
H -2.8067 -1.2470 1.2836
H -4.3200 -0.3526 1.0028
H 2.3925 1.8560 -0.1229
H 1.6092 1.7375 1.3127